Geometry, computed (isolated molecules, Å, at the energy minimum):

28
C12H13NO2
C -0.076 0.874 -2.510
H -2.838 1.543 0.238
C 0.344 -1.843 0.120
C -1.196 0.808 -1.524
C 2.484 -1.608 -0.964
H 1.056 -3.144 -1.427
C 0.603 -0.729 0.922
C 1.274 -2.279 -0.817
O -0.876 1.494 -0.398
H -2.133 -0.698 0.718
H 0.004 0.571 2.510
H 0.216 1.909 -2.672
C -1.780 0.074 1.400
H 3.688 0.032 -0.278
C 1.815 -0.062 0.762
H -0.387 0.413 -3.440
C -1.841 1.405 0.655
C 2.752 -0.497 -0.171
H -2.498 0.139 2.218
H -0.534 -1.084 2.682
H 2.026 0.808 1.370
O -2.241 0.229 -1.661
N -1.320 3.376 2.308
C -0.400 -0.279 1.957
H -0.591 -2.379 0.230
C -1.543 2.526 1.558
H 0.782 0.344 -2.096
H 3.210 -1.948 -1.689
SMILES: CC(=O)O[C@H](C#N)CCc1ccccc1

21
C9H7F3N2
C -0.278 -0.825 1.668
C 0.590 -0.564 -0.519
H 0.010 2.530 -3.437
C 0.533 -1.308 0.659
C 1.032 0.242 -2.563
H 1.890 -1.568 -1.847
C -1.023 0.362 1.524
H -1.650 0.692 2.340
C 0.163 1.130 -1.992
H -0.392 3.064 -1.939
C -0.138 0.633 -0.684
H -1.542 1.995 0.243
N 1.283 -0.792 -1.674
C -0.959 1.092 0.356
F 0.325 -2.696 2.972
N -0.423 2.272 -2.563
H 1.490 0.253 -3.537
F -1.657 -1.898 3.241
C -0.388 -1.564 2.964
H 1.092 -2.223 0.785
F 0.041 -0.825 3.999
SMILES: Nc1c[nH]c2cc(C(F)(F)F)ccc12

30
C8H17NO3S
O -0.139 -0.207 -2.313
N -1.157 1.235 0.675
H 0.461 -1.834 2.284
H -1.419 -0.743 3.372
C 2.433 0.092 -2.152
S 1.030 -0.951 -1.921
H 1.870 -1.724 0.116
H 0.286 0.802 2.073
H -1.021 -2.736 2.096
H -1.819 1.991 -1.686
C -0.799 0.758 1.999
O 1.287 -2.223 -2.535
C -0.324 1.948 -0.124
H 2.267 1.018 -1.605
H 3.322 -0.428 -1.808
C -1.331 -0.644 2.288
H -1.297 3.575 -1.072
H -2.350 -0.718 1.896
H -0.232 2.635 -2.128
H -1.147 -1.457 -0.259
H -2.125 1.191 0.408
H 2.494 0.274 -3.223
H -0.216 -2.929 -0.061
C 0.978 -1.161 -0.160
C -0.509 -1.827 1.777
H 1.045 -0.157 0.257
H -1.195 1.451 2.746
O 0.867 2.087 0.131
C -0.968 2.569 -1.334
C -0.292 -1.891 0.261
SMILES: CC(=O)NCCCCCS(C)(=O)=O

41
C11H23N3O2Si2
H -2.564 -1.447 2.086
Si 0.181 0.120 -2.109
C 0.482 -3.124 0.095
C 0.603 1.949 -1.924
C 1.736 -0.875 -2.246
H -2.644 3.264 1.720
H 2.974 2.550 0.342
C -0.668 0.846 1.116
H -0.396 0.153 -4.501
O -0.810 -0.389 -0.855
H -2.489 1.446 -0.021
C -0.102 1.439 2.284
H -2.249 -3.178 1.934
C -0.911 2.496 2.631
H 2.364 -0.451 -3.031
H -0.168 2.437 -1.327
H 0.579 2.368 -2.931
H -0.834 3.196 3.443
H -1.265 -1.136 -3.665
C 0.601 -1.775 2.828
C -1.797 1.565 0.792
C -2.105 -2.209 1.454
H 0.109 -1.109 3.536
H 1.527 -1.918 -2.485
C 1.983 2.208 -1.384
H 1.632 -1.444 2.699
H 0.414 -4.104 0.572
H -2.632 -2.220 0.499
N -1.924 2.568 1.724
H 0.625 -2.773 3.270
H -0.026 -3.181 -0.866
N 2.054 2.519 -0.061
H 1.536 -2.911 -0.085
C -0.927 -0.103 -3.583
Si -0.298 -1.851 1.199
H 2.309 -0.836 -1.320
O 2.976 2.148 -2.090
H -1.808 0.536 -3.514
N -0.122 -0.257 0.426
H 1.270 2.360 0.548
H 0.787 1.122 2.801
SMILES: C[Si](C)(CC(N)=O)ON(c1cc[nH]c1)[Si](C)(C)C

25
C8H13F3O
C -0.672 -0.427 0.007
F 2.751 1.750 -2.350
C -1.070 0.474 -1.159
H -1.824 -0.997 3.235
H -1.599 0.756 1.537
H 1.359 -0.788 0.772
O -1.093 -2.490 1.990
H -0.841 -3.029 2.740
H -1.208 1.495 -0.794
C 0.138 0.409 -2.092
F 1.497 2.612 -0.825
H -1.996 0.163 -1.643
H -2.591 -0.577 0.957
C 1.358 0.274 -1.150
H 0.219 1.270 -2.753
H 0.074 -0.478 -2.721
C 2.203 1.516 -1.149
F 3.213 1.431 -0.269
H 2.019 -0.525 -1.482
H 0.808 0.881 0.862
C 0.785 -0.025 0.251
C -1.572 -0.292 1.224
C -1.126 -1.129 2.404
H -0.695 -1.466 -0.331
H -0.135 -0.808 2.740
SMILES: OCC[C@H]1CC[C@@H](C(F)(F)F)C1

26
C10H12O3S
C 0.630 0.703 -1.750
H 1.451 0.687 1.550
O -1.861 -2.748 1.082
H -0.448 0.786 -1.692
H 3.350 0.531 0.262
C 2.648 0.508 -3.053
C 0.690 0.778 0.767
S -2.659 -1.557 1.140
C -1.598 -0.165 1.069
O -0.009 2.006 0.906
H 0.117 -1.347 0.939
H 0.559 2.704 0.574
C -0.286 -0.341 0.946
H -2.075 0.804 1.062
C 3.400 0.473 -1.886
H -2.575 -1.560 3.496
C 2.766 0.556 -0.649
H 0.674 0.647 -3.890
C -3.363 -1.454 2.756
H 3.137 0.442 -4.014
H -3.881 -0.505 2.858
H 4.475 0.383 -1.935
H -4.069 -2.278 2.826
O -3.714 -1.347 0.193
C 1.381 0.671 -0.575
C 1.261 0.625 -2.983
SMILES: CS(=O)(=O)/C=C/[C@H](O)c1ccccc1